Calculated positions (Å), relaxed positions (Å), forces (eV/Å, ±0.009) and work on the way back, half of force times distance (eV), a distorted molecule. Atoms in the order of the SMILES, hydrogens last

## C=C/C=C(\C(=O)c1ccncc1)[S@@](C)=O

atom x y z x0 y0 z0 Fx Fy Fz work
C1 -2.826 0.614 -1.752 -2.807 0.639 -1.748 1.763 1.041 0.452 0.031
C2 -1.728 0.514 -0.962 -1.728 0.533 -0.961 -0.433 0.476 -0.199 0.004
C3 -1.567 -0.608 -0.064 -1.546 -0.613 -0.090 -0.031 -1.218 0.000 0.003
C4 -0.519 -0.839 0.776 -0.527 -0.850 0.753 -1.262 -0.011 -0.624 0.012
C5 0.702 -0.021 0.968 0.704 -0.052 0.969 -0.987 -1.094 -1.097 0.015
O6 1.159 0.088 2.066 1.143 0.105 2.096 0.812 0.409 2.172 0.030
C7 1.438 0.498 -0.182 1.450 0.500 -0.203 1.585 0.926 -1.940 0.031
C8 2.349 1.559 0.016 2.300 1.587 -0.007 -0.782 -0.184 -1.393 0.033
C9 3.048 2.092 -1.103 3.020 2.067 -1.091 -2.033 -3.207 -0.044 0.068
N10 2.967 1.521 -2.331 2.965 1.532 -2.316 0.206 1.026 1.205 0.014
C11 2.142 0.477 -2.456 2.162 0.479 -2.484 1.672 0.357 -3.430 0.065
C12 1.393 -0.055 -1.499 1.382 -0.067 -1.471 -1.459 -0.185 3.513 0.058
S13 -0.658 -2.353 1.778 -0.654 -2.352 1.752 0.509 0.152 -0.347 0.006
C14 -1.179 -1.548 3.304 -1.206 -1.557 3.267 -3.170 -0.762 -1.684 0.077
O15 -1.824 -3.088 1.229 -1.827 -3.094 1.233 0.003 0.156 0.319 0.000
H16 -3.562 -0.134 -1.746 -3.563 -0.135 -1.761 -0.885 -0.845 -0.036 0.001
H17 -2.945 1.479 -2.390 -2.953 1.497 -2.388 -0.114 -0.112 -0.040 -0.001
H18 -0.972 1.310 -0.945 -0.986 1.320 -0.959 -0.417 -0.339 -0.132 0.002
H19 -2.377 -1.402 -0.127 -2.341 -1.356 -0.078 1.041 0.962 0.397 0.051
H20 2.365 2.011 0.980 2.389 2.035 0.970 0.346 0.307 0.505 0.005
H21 3.664 2.902 -0.984 3.678 2.919 -0.977 1.411 1.805 0.097 0.026
H22 2.135 0.049 -3.489 2.141 0.052 -3.477 -0.118 0.313 1.029 0.006
H23 0.749 -0.878 -1.672 0.746 -0.917 -1.670 -0.441 -0.626 -0.321 0.013
H24 -2.176 -1.070 3.029 -2.154 -1.068 3.052 1.251 -0.471 0.542 0.020
H25 -0.486 -0.867 3.638 -0.448 -0.850 3.592 1.612 1.527 0.604 0.030
H26 -1.346 -2.343 4.001 -1.342 -2.352 3.997 -0.077 -0.402 0.446 0.001

Sum of the work: 0.601 eV. Energy above the relaxed shape: 0.590 eV